## Torsional energies of C#CCc1ccnc(O)n1 (calculated, isolated molecules, the rest relaxed at each angle, atoms numbered as in the SMILES, hydrogens last, ±0.1 kcal/mol)

C2-C3-C4-C5 angle (degrees),energy (kcal/mol)
0,0.0
30,0.4
60,1.3
90,1.7
120,2.2
150,2.8
180,3.2
210,2.8
240,2.2
270,1.7
300,1.3
330,0.4